Computed bond dissociation enthalpies (gas phase, 298.15 K, machine-learned potential, ±0.5 kcal/mol):

CC(=O)Oc1cc(Cc2ccccc2)[nH]n1:

bond: radicals formed | bond dissociation enthalpy (kcal/mol)
C-O: acetyl radical, C[C]=O + [O]c1cc(Cc2ccccc2)[nH]n1 | 73.9
C-H: CC(=O)Oc1cc([CH]c2ccccc2)[nH]n1 + hydrogen atom, [H] | 82.3
C-C: [CH2]c1cc(OC(C)=O)n[nH]1 + phenyl radical, [c]1ccccc1 | 91.1
C-C: methyl radical, [CH3] + O=[C]Oc1cc(Cc2ccccc2)[nH]n1 | 93.7
C-H: [CH2]C(=O)Oc1cc(Cc2ccccc2)[nH]n1 + hydrogen atom, [H] | 98.2
C-C: CC(=O)Oc1c[c][nH]n1 + benzyl radical, [CH2]c1ccccc1 | 99.1
N-H: CC(=O)OC1=N[N]C(Cc2ccccc2)=C1 + hydrogen atom, [H] | 100.7
C-O: CC([O])=O + [c]1cc(Cc2ccccc2)[nH]n1 | 104.1
C-H: CC(=O)Oc1cc(Cc2[c]cccc2)[nH]n1 + hydrogen atom, [H] | 112.8
C-H: CC(=O)Oc1cc(Cc2c[c]ccc2)[nH]n1 + hydrogen atom, [H] | 112.8
C-H: CC(=O)Oc1cc(Cc2cc[c]cc2)[nH]n1 + hydrogen atom, [H] | 113.1
C-H: CC(=O)Oc1[c]c(Cc2ccccc2)[nH]n1 + hydrogen atom, [H] | 121.0

CC(=O)Nc1cccc(CN)n1:

C-N: [CH2]c1cccc(NC(C)=O)n1 + amino radical, [NH2] | 74.5
C-H: CC(=O)Nc1cccc([CH]N)n1 + hydrogen atom, [H] | 77.0
C-N: acetyl radical, C[C]=O + [NH]c1cccc(CN)n1 | 86.7
C-C: methyl radical, [CH3] + NCc1cccc(N[C]=O)n1 | 88.3
C-C: CC(=O)Nc1ccc[c]n1 + [CH2]N | 92.6
C-H: [CH2]C(=O)Nc1cccc(CN)n1 + hydrogen atom, [H] | 97.7
N-H: CC(=O)Nc1cccc(C[NH])n1 + hydrogen atom, [H] | 99.6
N-H: CC(=O)[N]c1cccc(CN)n1 + hydrogen atom, [H] | 103.6
C-N: CC([NH])=O + NCc1ccc[c]n1 | 110.3
C-H: CC(=O)Nc1c[c]cc(CN)n1 + hydrogen atom, [H] | 111.9
C-H: CC(=O)Nc1cc[c]c(CN)n1 + hydrogen atom, [H] | 114.2
C-H: CC(=O)Nc1[c]ccc(CN)n1 + hydrogen atom, [H] | 114.5

O=C=NCBr:

C-Br: [CH2]N=C=O + bromine atom, [Br] | 59.9
C-N: [N]=C=O + [CH2]Br | 86.5
C-H: O=C=N[CH]Br + hydrogen atom, [H] | 90.4

COCCC(=O)OC:

C-C: [CH2]OC + [CH2]C(=O)OC | 83.1
C-O: methyl radical, [CH3] + COC(=O)CC[O] | 84.3
C-O: methoxy radical, C[O] + [CH2]CC(=O)OC | 85.8
C-O: COCCC([O])=O + methyl radical, [CH3] | 87.8
C-C: [CH2]COC + CO[C]=O | 94.4
C-H: COC[CH]C(=O)OC + hydrogen atom, [H] | 95.3
C-H: CO[CH]CC(=O)OC + hydrogen atom, [H] | 95.7
C-H: [CH2]OCCC(=O)OC + hydrogen atom, [H] | 96.5
C-H: [CH2]OC(=O)CCOC + hydrogen atom, [H] | 99.5
C-O: COCC[C]=O + methoxy radical, C[O] | 100.7